Computed enthalpies of isomers (gas phase, 298.15 K, ±1.1 kJ/mol)

C7H8F3N3O2S4:

isomer: relative enthalpy (kJ/mol)
NS(=O)(=O)[C@H]1[C@@H](SCSc2cnsn2)[C@@H]1C(F)(F)F: 0
NS(=O)(=O)[C@H]1[C@H](SCSc2cnsn2)[C@@H]1C(F)(F)F: 2
NS(=O)(=O)[C@H]1[C@H](SCSc2cnsn2)[C@H]1C(F)(F)F: 14
NS(=O)(=O)[C@H]1[C@@H](SCSc2cnsn2)[C@H]1C(F)(F)F: 38

C8H15N:

N[C@H]1CCC[C@@H]2CC[C@@H]21: 0
N[C@H]1CCC[C@H]2CC[C@H]21: 1
N[C@H]1CCC[C@H]2CC[C@@H]21: 18
N[C@H]1CCC[C@@H]2CC[C@H]21: 23

C10H10F3NO:

Nc1ccc(C/C(O)=C/C(F)(F)F)cc1: 0
Nc1ccc(C/C(O)=C\C(F)(F)F)cc1: 8

C10H12N6O6S:

C#CN(C(=O)Nc1nnno1)[C@H]1CS[C@H](OCC)O[C@H]1[N+](=O)[O-]: 0
C#CN(C(=O)Nc1nnno1)[C@H]1CS[C@@H](OCC)O[C@@H]1[N+](=O)[O-]: 1
C#CN(C(=O)Nc1nnno1)[C@H]1CS[C@H](OCC)O[C@@H]1[N+](=O)[O-]: 1
C#CN(C(=O)Nc1nnno1)[C@H]1CS[C@@H](OCC)O[C@H]1[N+](=O)[O-]: 14